Calculated reaction thermochemistry (gas phase, 298.15 K, ±3 kJ/mol):

reaction: heat of reaction (kJ/mol)
- CC(=O)Nc1nccc(C=O)n1 + chlorine, ClCl = CC(=O)Nc1nc(Cl)cc(C=O)n1 + hydrogen chloride, Cl: -127
- N#CC1NCCC1N + chlorine, ClCl = N#CC1NC(Cl)CC1N + hydrogen chloride, Cl: -143
- C=COC(C)C=CC(N)=O + chlorine, ClCl = C=COC(C=CC(N)=O)CCl + hydrogen chloride, Cl: -112
- NCNc1ccccc1 + nitric acid, O[N+](=O)[O-] = NCNc1ccc([N+](=O)[O-])cc1 + water, O: -136
- NC1CCCC1Cl = NC1C=CCC1 + hydrogen chloride, Cl: 65
- CCOC1COOC1 + methane, C = ethane, CC + COC1COOC1: 25
- CC(=O)OCC=CC(=O)CS + water, O = acetic acid, CC(=O)O + O=C(C=CCO)CS: 15
- NNc1cn[nH]c1 + chlorine, ClCl = NNc1c[nH]nc1Cl + hydrogen chloride, Cl: -119
- Cc1ncc(C(=O)OC(C=NO)CS)cc1CCO = C=Cc1cc(C(=O)OC(C=NO)CS)cnc1C + water, O: 30
- COCNC(=O)c1cccc(OC)c1 + chlorine, ClCl = COCNC(=O)c1ccc(Cl)c(OC)c1 + hydrogen chloride, Cl: -115
- C=C([SiH3])C=CC(F)(F)F + hydrogen, [H][H] = C=C([SiH3])CCC(F)(F)F: -117
- NC1CCCC1CCO + methane, C = CC1CCCC1N + ethanol, CCO: 26